## Bond dissociation enthalpies, computed (gas phase, 298.15 K, from a machine-learned potential, ±0.5 kcal/mol)

### N#CCC1CCN=N1

bond	radicals formed	bond dissociation enthalpy (kcal/mol)
C-C	[CH2]C#N + [CH]1CCN=N1	69.3
C-H	N#CC[C]1CCN=N1 + hydrogen atom, [H]	84.9
C-H	N#CCC1C[CH]N=N1 + hydrogen atom, [H]	86.1
C-H	N#C[CH]C1CCN=N1 + hydrogen atom, [H]	93.6
C-H	N#CCC1[CH]CN=N1 + hydrogen atom, [H]	98.9
C-C	[C]#N + [CH2]C1CCN=N1	120.5

### CP(C)(=O)c1ccc(C(=O)O)cc1

bond	radicals formed	bond dissociation enthalpy (kcal/mol)
C-P	methyl radical, [CH3] + C[P](=O)c1ccc(C(=O)O)cc1	85.4
C-P	C[P](C)=O + O=C(O)c1cc[c]cc1	96.7
C-H	[CH2]P(C)(=O)c1ccc(C(=O)O)cc1 + hydrogen atom, [H]	103.1
C-C	CP(C)(=O)c1cc[c]cc1 + O=[C]O	106.4
C-O	CP(C)(=O)c1ccc([C]=O)cc1 + hydroxyl radical, [OH]	109.9
O-H	CP(C)(=O)c1ccc(C([O])=O)cc1 + hydrogen atom, [H]	109.9
C-H	CP(C)(=O)c1[c]cc(C(=O)O)cc1 + hydrogen atom, [H]	111.8
C-H	CP(C)(=O)c1c[c]c(C(=O)O)cc1 + hydrogen atom, [H]	113.9

### CC(C)C1CCCC(O)O1

bond	radicals formed	bond dissociation enthalpy (kcal/mol)
C-C	isopropyl radical, C[CH]C + OC1CCC[CH]O1	86.3
C-C	methyl radical, [CH3] + C[CH]C1CCCC(O)O1	89.2
C-H	CC(C)C1CCC[C](O)O1 + hydrogen atom, [H]	93.9
C-H	CC(C)[C]1CCCC(O)O1 + hydrogen atom, [H]	95.4
C-H	C[C](C)C1CCCC(O)O1 + hydrogen atom, [H]	97.2
C-H	CC(C)C1C[CH]CC(O)O1 + hydrogen atom, [H]	99.0
C-O	CC(C)C1CCC[CH]O1 + hydroxyl radical, [OH]	99.3
C-H	CC(C)C1[CH]CCC(O)O1 + hydrogen atom, [H]	99.8
C-H	CC(C)C1CC[CH]C(O)O1 + hydrogen atom, [H]	100.9
C-H	[CH2]C(C)C1CCCC(O)O1 + hydrogen atom, [H]	101.4
O-H	CC(C)C1CCCC([O])O1 + hydrogen atom, [H]	105.6

### CCCc1cccc(C(=O)O)c1

bond	radicals formed	bond dissociation enthalpy (kcal/mol)
C-C	ethyl radical, [CH2]C + [CH2]c1cccc(C(=O)O)c1	77.3
C-H	CC[CH]c1cccc(C(=O)O)c1 + hydrogen atom, [H]	88.4
C-C	methyl radical, [CH3] + [CH2]Cc1cccc(C(=O)O)c1	90.2
C-H	C[CH]Cc1cccc(C(=O)O)c1 + hydrogen atom, [H]	99.1
C-H	[CH2]CCc1cccc(C(=O)O)c1 + hydrogen atom, [H]	101.6
C-C	[CH2]CC + O=C(O)c1c[c]ccc1	103.4
C-C	CCCc1c[c]ccc1 + O=[C]O	106.9
O-H	CCCc1cccc(C([O])=O)c1 + hydrogen atom, [H]	109.3
C-O	CCCc1cccc([C]=O)c1 + hydroxyl radical, [OH]	109.5
C-H	CCCc1[c]ccc(C(=O)O)c1 + hydrogen atom, [H]	112.6
C-H	CCCc1c[c]cc(C(=O)O)c1 + hydrogen atom, [H]	112.9
C-H	CCCc1[c]c(C(=O)O)ccc1 + hydrogen atom, [H]	113.7
C-H	CCCc1cc[c]c(C(=O)O)c1 + hydrogen atom, [H]	114.1

### C=CC1CC(O)C(=O)O1

bond	radicals formed	bond dissociation enthalpy (kcal/mol)
C-H	C=C[C]1CC(O)C(=O)O1 + hydrogen atom, [H]	82.8
C-H	C=CC1C[C](O)C(=O)O1 + hydrogen atom, [H]	85.3
C-O	C=CC1C[CH]C(=O)O1 + hydroxyl radical, [OH]	90.2
C-C	vinyl radical, [CH]=C + O=C1O[CH]CC1O	100.1
C-H	C=CC1[CH]C(O)C(=O)O1 + hydrogen atom, [H]	102.1
O-H	C=CC1CC([O])C(=O)O1 + hydrogen atom, [H]	108.3
C-H	C=[C]C1CC(O)C(=O)O1 + hydrogen atom, [H]	109.9
C-H	[CH]=CC1CC(O)C(=O)O1 + hydrogen atom, [H]	111.7

### COC(=O)c1cc(C#N)n[nH]1

bond	radicals formed	bond dissociation enthalpy (kcal/mol)
C-O	methyl radical, [CH3] + N#Cc1cc(C([O])=O)[nH]n1	92.2
C-H	[CH2]OC(=O)c1cc(C#N)n[nH]1 + hydrogen atom, [H]	100.0
C-O	methoxy radical, C[O] + N#Cc1cc([C]=O)[nH]n1	103.1
N-H	COC(=O)C1=CC(C#N)=N[N]1 + hydrogen atom, [H]	113.3
C-C	CO[C]=O + N#Cc1c[c][nH]n1	115.2
C-H	COC(=O)c1[c]c(C#N)n[nH]1 + hydrogen atom, [H]	122.9
C-C	COC(=O)c1c[c]n[nH]1 + [C]#N	136.5

### C#CC1CC(C)CS1

bond	radicals formed	bond dissociation enthalpy (kcal/mol)
C-H	C#C[C]1CC(C)CS1 + hydrogen atom, [H]	80.4
C-C	C#CC1C[CH]CS1 + methyl radical, [CH3]	88.5
C-H	C#CC1CC(C)[CH]S1 + hydrogen atom, [H]	91.8
C-H	C#CC1C[C](C)CS1 + hydrogen atom, [H]	97.0
C-H	C#CC1[CH]C(C)CS1 + hydrogen atom, [H]	100.0
C-H	C#CC1CC([CH2])CS1 + hydrogen atom, [H]	101.8
C-C	[C]#C + CC1C[CH]SC1	114.9
C-H	[C]#CC1CC(C)CS1 + hydrogen atom, [H]	131.6

### CC(=O)NCC(=O)NCCl

bond	radicals formed	bond dissociation enthalpy (kcal/mol)
C-Cl	[CH2]NC(=O)CNC(C)=O + chlorine atom, [Cl]	78.3
C-C	[CH2]NC(C)=O + O=[C]NCCl	85.4
C-H	CC(=O)N[CH]C(=O)NCCl + hydrogen atom, [H]	88.1
C-C	methyl radical, [CH3] + O=[C]NCC(=O)NCCl	91.6
C-H	CC(=O)NCC(=O)N[CH]Cl + hydrogen atom, [H]	95.2
C-N	CC([NH])=O + [CH2]C(=O)NCCl	96.4
C-N	acetyl radical, C[C]=O + [NH]CC(=O)NCCl	96.8
C-N	CC(=O)NCC([NH])=O + [CH2]Cl	97.4
C-H	[CH2]C(=O)NCC(=O)NCCl + hydrogen atom, [H]	98.6
C-N	CC(=O)NC[C]=O + [NH]CCl	100.1
N-H	CC(=O)[N]CC(=O)NCCl + hydrogen atom, [H]	109.6
N-H	CC(=O)NCC(=O)[N]CCl + hydrogen atom, [H]	111.8